# Tautomers, calculated (isolated molecules, 298.15 K, ±0.6 kcal/mol)

| tautomer A | tautomer B | ΔH (A to B) (kcal/mol) | ΔG (A to B) (kcal/mol) | B at equilibrium (%) |
| --- | --- | --- | --- | --- |
| CCN=C1C(C(F)F)C=NN1C(N)=O | CCNc1c(C(F)F)cnn1C(N)=O | -20.4 | -20.7 | >99 |
| CCN=c1c(C(F)F)c[nH]n1C(N)=O | CCNc1c(C(F)F)cnn1C(N)=O | -20.1 | -20.5 | >99 |
| CCNc1c(C(F)F)cnn1C(=N)O | CCNc1c(C(F)F)cnn1C(N)=O | -14.8 | -15.6 | >99 |
| CCN=C1C(C(F)F)C=NN1C(=N)O | CCNc1c(C(F)F)cnn1C(N)=O | -34.5 | -35.4 | >99 |